Proton affinities, computed (isolated molecules, 298.15 K, ±2 kJ/mol)

**CC(C)Nc1nnsn1**

ion formed	atom	proton affinity (kJ/mol)
CC(C)Nc1nsn[nH+]1	N	871.6
CC(C)[NH2+]c1nnsn1	N	849.7
CC(C)Nc1nns[nH+]1	N	849.5
CC(C)Nc1n[nH+]sn1	N	838.4

**O=C(OCF)C(O)S**

ion formed	atom	proton affinity (kJ/mol)
OC(S)C(=[OH+])OCF	O	799.7
O=C(OCF)C(O)[SH2+]	S	763.0
O=C(OCF)C([OH2+])S	O	751.9
O=C([OH+]CF)C(O)S	O	723.7